Bond dissociation enthalpy by substituent, computed (isolated molecules, 298.15 K, from a machine-learned potential, ±2 kJ/mol)

substituent: molecule; product; bond dissociation enthalpy (kJ/mol)
H: C#CCOC(C)=N; C#CCOC([CH2])=N + [H]; 403.2
4-chlorophenyl: C#CCOC(=N)Cc1ccc(Cl)cc1; C#CCOC(=N)[CH]c1ccc(Cl)cc1 + [H]; 351.7
methylthio: C#CCOC(=N)CSC; C#CCOC(=N)[CH]SC + [H]; 380.2
methoxycarbonyl: C#CCOC(=N)CC(=O)OC; C#CCOC(=N)[CH]C(=O)OC + [H]; 379.2
2-furyl: C#CCOC(=N)Cc1ccco1; C#CCOC(=N)[CH]c1ccco1 + [H]; 345.0
vinyl: C#CCOC(=N)CC=C; C#CCOC(=N)[CH]C=C + [H]; 356.4
cyanomethyl: C#CCOC(=N)CCC#N; C#CCOC(=N)[CH]CC#N + [H]; 391.1

amino: COc1ccc(C(=C=O)CN)cc1; COc1ccc(C(=C=O)[CH]N)cc1 + [H]; 361.1
H: COc1ccc(C(C)=C=O)cc1; [CH2]C(=C=O)c1ccc(OC)cc1 + [H]; 380.8
cyanomethyl: COc1ccc(C(=C=O)CCC#N)cc1; COc1ccc(C(=C=O)[CH]CC#N)cc1 + [H]; 378.6
isopropenyl: C=C(C)CC(=C=O)c1ccc(OC)cc1; C=C(C)[CH]C(=C=O)c1ccc(OC)cc1 + [H]; 340.3
cyclobutyl: COc1ccc(C(=C=O)CC2CCC2)cc1; COc1ccc(C(=C=O)[CH]C2CCC2)cc1 + [H]; 371.7
2-thienyl: COc1ccc(C(=C=O)Cc2cccs2)cc1; COc1ccc(C(=C=O)[CH]c2cccs2)cc1 + [H]; 335.7
dihydroxyboryl: COc1ccc(C(=C=O)CB(O)O)cc1; COc1ccc(C(=C=O)[CH]B(O)O)cc1 + [H]; 354.8

trifluoromethyl: C#CC(NC(=O)c1ccccc1)C(F)(F)F; C#CC(NC(=O)c1cc[c]cc1)C(F)(F)F + [H]; 472.8
methoxycarbonyl: C#CC(NC(=O)c1ccccc1)C(=O)OC; C#CC(NC(=O)c1cc[c]cc1)C(=O)OC + [H]; 472.3
acetamido: C#CC(NC(C)=O)NC(=O)c1ccccc1; C#CC(NC(C)=O)NC(=O)c1cc[c]cc1 + [H]; 472.3
hydroxy: C#CC(O)NC(=O)c1ccccc1; C#CC(O)NC(=O)c1cc[c]cc1 + [H]; 472.5
acetyl: C#CC(NC(=O)c1ccccc1)C(C)=O; C#CC(NC(=O)c1cc[c]cc1)C(C)=O + [H]; 472.3
methyl: C#CC(C)NC(=O)c1ccccc1; C#CC(C)NC(=O)c1cc[c]cc1 + [H]; 472.3
tert-butyl: C#CC(NC(=O)c1ccccc1)C(C)(C)C; C#CC(NC(=O)c1cc[c]cc1)C(C)(C)C + [H]; 472.2
carbamoyl: C#CC(NC(=O)c1ccccc1)C(N)=O; C#CC(NC(=O)c1cc[c]cc1)C(N)=O + [H]; 474.6